Isomers of C12H17FN4O (calculated, isolated molecules, 298.15 K, from a machine-learned potential, ±0.3 kcal/mol):

| isomer | ΔH relative to the lowest isomer listed (kcal/mol) |
| --- | --- |
| C[C@H]1N(C)CCC[C@@]1(F)C(=O)Nc1ccncn1 | 1.4 |
| C[C@H]1N(C)CCC[C@]1(F)C(=O)Nc1ccncn1 | 0.0 |